Distorted molecules: computed positions (Å), displacements from the relaxed shape (Å), forces (eV/Å, ±0.009) and work on the way back, half of force times distance (eV); atoms in the order of the SMILES, hydrogens last

O=C(Cc1ccc(F)cc1)OO[N+](=O)[O-]:

atom x y z dx dy dz Fx Fy Fz work
O1 -1.677 -1.105 1.813 0.006 0.027 -0.008 0.255 -0.872 0.211 0.012
C2 -1.642 -0.086 1.210 0.017 0.001 -0.045 -0.960 -0.107 0.924 0.029
C3 -0.701 1.022 1.388 -0.052 0.002 0.001 1.190 0.990 -1.488 0.031
C4 0.495 0.734 0.507 -0.041 0.024 0.005 2.035 -0.426 -1.620 0.051
C5 1.463 -0.271 0.857 0.008 -0.005 -0.027 -3.155 0.891 2.212 0.045
C6 2.491 -0.587 0.065 -0.038 0.002 0.000 3.176 -1.326 -1.557 0.062
C7 2.662 0.077 -1.163 -0.001 0.000 -0.024 0.321 -0.539 0.648 0.008
F8 3.713 -0.221 -1.959 0.014 0.007 -0.024 -0.431 0.001 0.419 0.008
C9 1.780 1.041 -1.554 0.012 -0.006 -0.002 0.200 0.585 -1.050 0.000
C10 0.721 1.383 -0.749 0.023 0.027 -0.029 -1.211 -1.077 2.553 0.065
O11 -2.569 0.266 0.276 0.006 -0.013 0.003 -0.618 0.325 -0.824 0.005
O12 -3.512 -0.764 0.054 -0.006 -0.013 -0.001 0.049 0.143 0.199 0.001
N13 -2.860 -1.765 -0.845 0.018 0.007 -0.005 -5.577 -2.171 0.903 0.060
O14 -3.701 -2.661 -1.068 -0.040 -0.022 -0.010 2.484 2.045 0.271 0.074
O15 -1.785 -1.526 -1.134 -0.026 0.045 0.044 3.312 -0.063 -1.401 0.075
H16 -1.112 1.985 1.076 -0.013 0.015 -0.029 -0.179 -0.223 0.160 0.003
H17 -0.365 1.075 2.390 -0.010 0.018 -0.043 0.001 -0.054 1.042 0.023
H18 1.299 -0.810 1.817 -0.027 -0.025 -0.007 0.277 0.406 -0.802 0.006
H19 3.260 -1.361 0.357 0.009 -0.019 0.012 -1.069 0.960 -0.352 0.016
H20 1.912 1.545 -2.502 0.001 0.004 -0.001 0.089 -0.077 0.012 0.000
H21 -0.022 2.088 -1.039 -0.006 -0.019 -0.010 -0.191 0.591 -0.460 0.003

Sum of the work: 0.576 eV. Energy above the relaxed shape: 0.580 eV

CC(C)(C)[C@@H]1COOO1:

atom x y z dx dy dz Fx Fy Fz work
C1 -0.202 1.341 1.448 0.010 0.018 0.007 -0.707 -1.160 -0.399 0.015
C2 0.224 0.425 0.272 -0.012 -0.001 -0.018 0.808 -0.422 1.016 0.014
C3 1.678 -0.116 0.531 0.032 -0.023 -0.040 -1.747 0.098 2.346 0.076
C4 0.207 1.243 -0.999 -0.006 0.012 0.008 0.961 -0.374 -0.643 0.008
C5 -0.697 -0.808 0.239 0.013 -0.030 0.004 -0.744 1.071 -1.045 0.023
C6 -0.375 -1.829 -0.862 0.033 -0.015 0.008 -1.670 1.872 -1.089 0.046
O7 -1.672 -2.031 -1.481 -0.009 0.011 0.004 0.531 -0.417 -0.179 0.005
O8 -2.223 -0.715 -1.447 0.002 0.010 -0.016 0.283 -0.227 -0.053 0.000
O9 -2.100 -0.423 -0.061 -0.032 -0.014 -0.031 0.933 -0.014 0.638 0.025
H10 0.473 2.160 1.540 0.017 -0.020 0.006 0.376 0.763 -0.053 0.005
H11 -1.234 1.680 1.277 -0.012 -0.012 0.005 0.417 0.102 0.081 0.003
H12 -0.187 0.805 2.398 0.013 0.024 0.009 -0.002 -0.118 -0.025 0.002
H13 2.027 -0.731 -0.255 0.015 0.003 -0.023 0.331 -0.762 -0.750 -0.010
H14 1.656 -0.685 1.532 -0.022 -0.024 0.029 0.250 0.636 -1.532 0.033
H15 2.352 0.712 0.650 0.014 -0.031 -0.015 0.324 0.391 0.046 0.004
H16 -0.782 1.563 -1.257 0.017 0.013 -0.010 -0.505 0.261 -0.112 0.002
H17 0.873 2.110 -0.887 0.037 -0.007 0.004 -0.310 -0.127 0.080 0.005
H18 0.620 0.672 -1.850 0.020 0.008 0.004 -0.276 0.193 0.270 0.001
H19 -0.772 -1.295 1.189 -0.037 -0.039 -0.026 0.098 -0.091 0.675 0.009
H20 -0.082 -2.757 -0.496 -0.009 0.013 -0.019 0.571 -1.561 0.564 0.018
H21 0.305 -1.427 -1.613 -0.002 0.000 -0.020 0.077 -0.113 0.164 0.002

Sum of the work: 0.285 eV. Energy above the relaxed shape: 0.290 eV

CC#C/C(O)=C\C(=O)CCC#N:

atom x y z dx dy dz Fx Fy Fz work
C1 4.245 -0.546 -0.481 0.056 -0.006 -0.048 0.978 2.100 6.068 0.125
C2 2.959 -0.337 0.353 -0.029 0.148 -0.035 -0.037 -1.339 0.155 0.101
C3 1.874 -0.330 0.950 -0.077 0.094 -0.054 2.813 0.160 -0.853 0.078
C4 0.776 -0.297 1.832 -0.014 0.081 0.007 0.969 -1.073 1.865 0.044
O5 1.139 -0.592 3.229 0.147 0.007 0.080 -26.779 6.791 -7.504 2.245
C6 -0.511 -0.108 1.349 -0.044 0.028 -0.053 2.850 -0.829 8.868 0.309
C7 -0.697 0.211 0.070 0.126 0.092 0.066 -2.021 -0.980 -5.928 0.368
O8 0.054 0.063 -0.906 0.082 -0.073 0.012 -0.070 0.800 0.880 0.027
C9 -2.152 0.376 -0.162 0.147 0.006 0.077 -5.046 2.353 -1.701 0.429
C10 -2.659 0.708 -1.611 -0.077 0.093 0.105 2.145 -6.166 -0.577 0.400
C11 -4.119 0.723 -1.874 -0.115 -0.133 0.078 38.691 -8.419 10.597 1.252
N12 -5.024 0.963 -2.137 0.110 -0.081 -0.026 -37.214 9.090 -10.455 2.279
H13 4.010 -0.456 -1.425 0.071 -0.139 0.043 -1.240 0.406 -4.952 0.179
H14 4.907 0.383 -0.208 -0.017 0.198 -0.119 -0.976 -1.813 -0.548 0.139
H15 4.856 -1.460 -0.338 0.218 0.071 0.052 -0.857 0.455 0.473 0.065
H16 1.847 -0.765 3.378 -0.084 -0.011 0.089 24.374 -5.712 3.827 0.822
H17 -1.288 -0.082 2.188 -0.036 0.050 0.043 0.822 0.010 -1.804 0.053
H18 -2.846 -0.472 0.047 0.022 0.013 -0.081 1.215 0.283 0.991 0.025
H19 -2.611 1.310 0.284 0.002 0.084 -0.079 0.850 -1.207 0.947 0.087
H20 -2.035 -0.150 -2.244 0.228 0.090 0.064 -2.205 1.769 1.004 0.140
H21 -2.090 1.488 -1.902 -0.079 0.018 0.171 0.738 3.320 -1.353 0.115

Sum of the work: 9.280 eV. Energy above the relaxed shape: 8.250 eV